## Computed heats of reaction (isolated molecules, 298.15 K, ±3 kJ/mol)

| reaction | reaction enthalpy (kJ/mol) |
| --- | --- |
| CC(=NO)[N+](=O)[O-] + methane (C) = ethane (CC) + O=[N+]([O-])C=NO | 40 |
| CC(=NO)[N+](=O)[O-] + hydrogen ([H][H]) = CC(NO)[N+](=O)[O-] | -96 |
| c1cnc2ncoc2c1 + nitric acid (O[N+](=O)[O-]) = O=[N+]([O-])c1ccnc2ncoc12 + water (O) | -98 |
| c1cnc2ncoc2c1 + chlorine (ClCl) = Clc1nc2ncccc2o1 + hydrogen chloride (Cl) | -110 |
| C#Cn1ccc(Cl)c1 + nitric acid (O[N+](=O)[O-]) = C#Cn1ccc(Cl)c1[N+](=O)[O-] + water (O) | -87 |
| C#Cn1ccc(Cl)c1 + hydrogen ([H][H]) = C=Cn1ccc(Cl)c1 | -209 |
| C1CC2CCSCC2C1 + chlorine (ClCl) = ClC1CSCC2CCCC12 + hydrogen chloride (Cl) | -135 |
| C1CC2CCSCC2C1 + hydrogen peroxide (OO) = O=S1CCC2CCCC2C1 + water (O) | -220 |
| C#CCC([SiH3])=NO + hydrogen ([H][H]) = C=CCC([SiH3])=NO | -170 |
| C#CCC([SiH3])=NO + hydrogen ([H][H]) = C#CCC([SiH3])NO | -51 |
| CC(=O)CNC(N)=O + hydrogen ([H][H]) = CC(O)CNC(N)=O | -60 |
| CC(=O)CNC(N)=O + chlorine (ClCl) = NC(=O)NCC(=O)CCl + hydrogen chloride (Cl) | -99 |
| N#Cc1cc(N)n[nH]1 + water (O) = NC(=O)c1cc(N)n[nH]1 | -91 |
| N#Cc1cc(N)n[nH]1 + methane (C) = hydrogen cyanide (C#N) + Cc1cc(N)n[nH]1 | 24 |
| C=CC(OC=N)C(N)=O + hydrogen bromide (Br) = CC(Br)C(OC=N)C(N)=O | -85 |
| C=CC(OC=N)C(N)=O + 1,3-butadiene (C=CC=C) = N=COC(C(N)=O)C1CC=CCC1 | -175 |
| CC(=O)CCOO = CC(=O)CC=O + water (O) | -233 |
| CC(=O)CCOO + methylamine (CN) = CN=C(C)CCOO + water (O) | 1 |
| OCc1csnc1Cl + chlorine (ClCl) = OCc1c(Cl)nsc1Cl + hydrogen chloride (Cl) | -102 |
| OCc1csnc1Cl + nitric acid (O[N+](=O)[O-]) = O=[N+]([O-])c1snc(Cl)c1CO + water (O) | -94 |
| CCC(C)CCOC + chlorine (ClCl) = CCC(C)C(Cl)COC + hydrogen chloride (Cl) | -128 |
| CCC(C)CCOC + methane (C) = ethane (CC) + CCCCCOC | 14 |
| N#CC1CCCC1C#N + chlorine (ClCl) = N#CC1CC(Cl)CC1C#N + hydrogen chloride (Cl) | -121 |
| N#CC1CCCC1C#N + water (O) = N#CC1CCCC1C(N)=O | -84 |